Enthalpies of homolysis, computed (gas phase, 298.15 K, some bonds left out, from a machine-learned potential, ±2 kJ/mol):

CP(C)C=CC(O)C(C)(C)C:

{"bond": "C-P", "radicals_formed": "[CH3] + C[P]C=CC(O)C(C)(C)C", "enthalpy_of_homolysis_kj_per_mol": 294}
{"bond": "C-P", "radicals_formed": "C[P]C + [CH]=CC(O)C(C)(C)C", "enthalpy_of_homolysis_kj_per_mol": 355}
{"bond": "C-C", "radicals_formed": "[CH]=CP(C)C + CC(C)(C)[CH]O", "enthalpy_of_homolysis_kj_per_mol": 404}
{"bond": "C-O", "radicals_formed": "CP(C)C=C[CH]C(C)(C)C + [OH]", "enthalpy_of_homolysis_kj_per_mol": 347}
{"bond": "C-C", "radicals_formed": "CP(C)C=C[CH]O + C[C](C)C", "enthalpy_of_homolysis_kj_per_mol": 270}
{"bond": "C-C", "radicals_formed": "C[C](C)C(O)C=CP(C)C + [CH3]", "enthalpy_of_homolysis_kj_per_mol": 366}
{"bond": "C-H", "radicals_formed": "[CH2]P(C)C=CC(O)C(C)(C)C + [H]", "enthalpy_of_homolysis_kj_per_mol": 409}
{"bond": "C-H", "radicals_formed": "CP(C)[C]=CC(O)C(C)(C)C + [H]", "enthalpy_of_homolysis_kj_per_mol": 424}
{"bond": "C-H", "radicals_formed": "CP(C)C=[C]C(O)C(C)(C)C + [H]", "enthalpy_of_homolysis_kj_per_mol": 443}
{"bond": "C-H", "radicals_formed": "CP(C)C=C[C](O)C(C)(C)C + [H]", "enthalpy_of_homolysis_kj_per_mol": 318}
{"bond": "C-H", "radicals_formed": "[CH2]C(C)(C)C(O)C=CP(C)C + [H]", "enthalpy_of_homolysis_kj_per_mol": 429}

CC(=O)OCC(=O)CN(C)C:

{"bond": "C-C", "radicals_formed": "[CH3] + CN(C)CC(=O)CO[C]=O", "enthalpy_of_homolysis_kj_per_mol": 402}
{"bond": "C-O", "radicals_formed": "C[C]=O + CN(C)CC(=O)C[O]", "enthalpy_of_homolysis_kj_per_mol": 422}
{"bond": "C-O", "radicals_formed": "CC([O])=O + [CH2]C(=O)CN(C)C", "enthalpy_of_homolysis_kj_per_mol": 343}
{"bond": "C-C", "radicals_formed": "[CH2]OC(C)=O + CN(C)C[C]=O", "enthalpy_of_homolysis_kj_per_mol": 341}
{"bond": "C-C", "radicals_formed": "CC(=O)OC[C]=O + [CH2]N(C)C", "enthalpy_of_homolysis_kj_per_mol": 322}
{"bond": "C-N", "radicals_formed": "[CH2]C(=O)COC(C)=O + C[N]C", "enthalpy_of_homolysis_kj_per_mol": 312}
{"bond": "C-N", "radicals_formed": "C[N]CC(=O)COC(C)=O + [CH3]", "enthalpy_of_homolysis_kj_per_mol": 331}
{"bond": "C-H", "radicals_formed": "[CH2]C(=O)OCC(=O)CN(C)C + [H]", "enthalpy_of_homolysis_kj_per_mol": 413}
{"bond": "C-H", "radicals_formed": "CC(=O)O[CH]C(=O)CN(C)C + [H]", "enthalpy_of_homolysis_kj_per_mol": 381}
{"bond": "C-H", "radicals_formed": "CC(=O)OCC(=O)[CH]N(C)C + [H]", "enthalpy_of_homolysis_kj_per_mol": 332}
{"bond": "C-H", "radicals_formed": "[CH2]N(C)CC(=O)COC(C)=O + [H]", "enthalpy_of_homolysis_kj_per_mol": 393}